Calculated bond lengths and angles (gas phase, atoms numbered as in the SMILES, hydrogens last):

**C=CO[C@H](/C=C\C(=O)OC)Cc1ccccc1**

bond: length (Å)
- C1=C2: 1.330
- C2-O3: 1.360
- O3-C4: 1.427
- C4-C5: 1.501
- C5=C6: 1.338
- C6-C7: 1.475
- C7=O8: 1.210
- C7-O9: 1.342
- O9-C10: 1.431
- C4-C11: 1.527
- C11-C12: 1.503
- C12:C13: 1.396
- C13:C14: 1.390
- C14:C15: 1.391
- C15:C16: 1.390
- C16:C17: 1.391
- C17:C12: 1.393
- C1-H18: 1.078
- C1-H19: 1.079
- C2-H20: 1.085
- C4-H21: 1.091
- C5-H22: 1.084
- C6-H23: 1.080
- C10-H24: 1.083
- C10-H25: 1.087
- C10-H26: 1.087
- C11-H27: 1.091
- C11-H28: 1.089
- C13-H29: 1.083
- C14-H30: 1.081
- C15-H31: 1.081
- C16-H32: 1.081
- C17-H33: 1.082

angle: value (degrees)
- C1-C2-O3: 122.1
- C2-O3-C4: 114.6
- O3-C4-C5: 109.1
- O3-C4-C11: 106.9
- C5-C4-C11: 111.6
- C4-C5-C6: 127.2
- C5-C6-C7: 123.4
- C6-C7-O8: 126.1
- C6-C7-O9: 110.7
- O8-C7-O9: 123.2
- C7-O9-C10: 114.5
- C4-C11-C12: 111.7
- C11-C12-C13: 119.7
- C11-C12-C17: 121.3

**CC(=O)[C@H](c1ccccc1)[N+](=O)[O-]**

bond: length (Å)
- C1-C2: 1.502
- C2=O3: 1.204
- C2-C4: 1.535
- C4-C5: 1.501
- C5:C6: 1.395
- C6:C7: 1.388
- C7:C8: 1.392
- C8:C9: 1.389
- C9:C10: 1.391
- C4-N11: 1.507
- N11=O12: 1.215
- N11-O13: 1.221
- C10:C5: 1.392
- C1-H14: 1.085
- C1-H15: 1.089
- C1-H16: 1.091
- C4-H17: 1.088
- C6-H18: 1.081
- C7-H19: 1.080
- C8-H20: 1.081
- C9-H21: 1.080
- C10-H22: 1.082

angle: value (degrees)
- C1-C2-O3: 123.9
- C1-C2-C4: 114.7
- O3-C2-C4: 121.4
- C2-C4-C5: 111.1
- C2-C4-N11: 107.3
- C5-C4-N11: 113.4
- C4-C5-C6: 120.8
- C4-C5-C10: 119.4
- C6-C5-C10: 119.8
- C5-C6-C7: 119.9
- C6-C7-C8: 120.2
- C7-C8-C9: 120.0
- C8-C9-C10: 119.9
- C9-C10-C5: 120.3

**CO[C@](O)(CN)CC#N**

bond: length (Å)
- C1-O2: 1.419
- O2-C3: 1.408
- C3-O4: 1.394
- C3-C5: 1.524
- C5-N6: 1.459
- C3-C7: 1.530
- C7-C8: 1.460
- C8#N9: 1.156
- C1-H10: 1.092
- C1-H11: 1.089
- C1-H12: 1.085
- O4-H13: 0.970
- C5-H14: 1.091
- C5-H15: 1.089
- N6-H16: 1.009
- N6-H17: 1.011
- C7-H18: 1.088
- C7-H19: 1.088

angle: value (degrees)
- C1-O2-C3: 115.5
- O2-C3-O4: 112.1
- O2-C3-C5: 104.3
- O2-C3-C7: 112.2
- O4-C3-C5: 110.0
- O4-C3-C7: 105.5
- C5-C3-C7: 112.8
- C3-C5-N6: 107.2
- C3-C7-C8: 112.4
- C7-C8-N9: 179.6

**C=CO[C@H](C#N)/C=C/c1ccncc1**

bond: length (Å)
- C1=C2: 1.331
- C2-O3: 1.366
- O3-C4: 1.415
- C4-C5: 1.476
- C5#N6: 1.156
- C4-C7: 1.499
- C7=C8: 1.334
- C8-C9: 1.467
- C9:C10: 1.396
- C10:C11: 1.386
- C11:N12: 1.338
- N12:C13: 1.333
- C13:C14: 1.390
- C14:C9: 1.393
- C1-H15: 1.078
- C1-H16: 1.078
- C2-H17: 1.079
- C4-H18: 1.096
- C7-H19: 1.082
- C8-H20: 1.085
- C10-H21: 1.080
- C11-H22: 1.082
- C13-H23: 1.082
- C14-H24: 1.081

angle: value (degrees)
- C1-C2-O3: 127.8
- C2-O3-C4: 116.6
- O3-C4-C5: 111.3
- O3-C4-C7: 107.3
- C5-C4-C7: 112.3
- C4-C5-N6: 178.4
- C4-C7-C8: 124.7
- C7-C8-C9: 125.4
- C8-C9-C10: 123.8
- C8-C9-C14: 119.2
- C10-C9-C14: 117.0
- C9-C10-C11: 119.1
- C10-C11-N12: 124.1
- C11-N12-C13: 116.6

**C=CO[C@H](C#N)/C=C\c1ccncc1**

bond: length (Å)
- C1=C2: 1.331
- C2-O3: 1.365
- O3-C4: 1.412
- C4-C5: 1.480
- C5#N6: 1.156
- C4-C7: 1.500
- C7=C8: 1.336
- C8-C9: 1.471
- C9:C10: 1.395
- C10:C11: 1.391
- C11:N12: 1.334
- N12:C13: 1.337
- C13:C14: 1.387
- C14:C9: 1.396
- C1-H15: 1.078
- C1-H16: 1.078
- C2-H17: 1.079
- C4-H18: 1.093
- C7-H19: 1.082
- C8-H20: 1.083
- C10-H21: 1.081
- C11-H22: 1.082
- C13-H23: 1.082
- C14-H24: 1.081

angle: value (degrees)
- C1-C2-O3: 127.8
- C2-O3-C4: 116.5
- O3-C4-C5: 111.0
- O3-C4-C7: 106.5
- C5-C4-C7: 110.7
- C4-C5-N6: 177.7
- C4-C7-C8: 125.4
- C7-C8-C9: 126.6
- C8-C9-C10: 123.1
- C8-C9-C14: 119.8
- C10-C9-C14: 117.2
- C9-C10-C11: 119.1
- C10-C11-N12: 124.0
- C11-N12-C13: 116.7

**CC(=O)[C@H]1C(=O)N[C@H]1CC#N**

bond: length (Å)
- C1-C2: 1.501
- C2=O3: 1.211
- C2-C4: 1.511
- C4-C5: 1.551
- C5=O6: 1.200
- C5-N7: 1.363
- N7-C8: 1.464
- C8-C9: 1.525
- C9-C10: 1.464
- C10#N11: 1.156
- C8-C4: 1.552
- C1-H12: 1.090
- C1-H13: 1.085
- C1-H14: 1.091
- C4-H15: 1.091
- N7-H16: 1.007
- C8-H17: 1.090
- C9-H18: 1.088
- C9-H19: 1.087

angle: value (degrees)
- C1-C2-O3: 123.3
- C1-C2-C4: 114.8
- O3-C2-C4: 121.9
- C2-C4-C5: 117.3
- C2-C4-C8: 122.2
- C5-C4-C8: 85.6
- C4-C5-O6: 135.4
- C4-C5-N7: 90.8
- O6-C5-N7: 133.8
- C5-N7-C8: 96.4
- N7-C8-C9: 113.3
- N7-C8-C4: 87.1
- C9-C8-C4: 118.8
- C8-C9-C10: 108.7